Calculated enthalpies of isomers (gas phase, 298.15 K, machine-learned potential, ±0.2 kcal/mol):

C5H6O4

isomer,relative enthalpy (kcal/mol)
COC(=O)/C=C/C(=O)O,0.0
COC(=O)/C=C\C(=O)O,2.7

C8H11O2PS

isomer,relative enthalpy (kcal/mol)
C[S@@](=O)C[P@@H]Oc1ccccc1,0.1
C[S@@](=O)C[P@H]Oc1ccccc1,0.0

C14H19FN2OSi

isomer,relative enthalpy (kcal/mol)
C[C@@]1(C#Cc2cccnn2)[C@@H]([Si](C)(C)C)[C@@]1(F)CO,3.7
C[C@@]1(C#Cc2cccnn2)[C@@H]([Si](C)(C)C)[C@]1(F)CO,0.7
C[C@@]1(C#Cc2cccnn2)[C@H]([Si](C)(C)C)[C@@]1(F)CO,1.6
C[C@@]1(C#Cc2cccnn2)[C@H]([Si](C)(C)C)[C@]1(F)CO,0.0